**Calculated bond dissociation enthalpies (isolated molecules, 298.15 K, ±2 kJ/mol)**

C=CC(=O)CCC(=O)Cc1ccccc1:

| bond | radicals formed | bond dissociation enthalpy (kJ/mol) |
| --- | --- | --- |
| C-C | vinyl radical ([CH]=C) + O=[C]CCC(=O)Cc1ccccc1 | 402.8 |
| C-C | C=C[C]=O + [CH2]CC(=O)Cc1ccccc1 | 357.2 |
| C-C | [CH2]C(=O)C=C + [CH2]C(=O)Cc1ccccc1 | 337.7 |
| C-C | [CH2]CC(=O)C=C + O=[C]Cc1ccccc1 | 360.9 |
| C-C | C=CC(=O)CC[C]=O + benzyl radical ([CH2]c1ccccc1) | 305.7 |
| C-C | [CH2]C(=O)CCC(=O)C=C + phenyl radical ([c]1ccccc1) | 407.3 |
| C-H | [CH]=CC(=O)CCC(=O)Cc1ccccc1 + hydrogen atom ([H]) | 461.5 |
| C-H | C=[C]C(=O)CCC(=O)Cc1ccccc1 + hydrogen atom ([H]) | 452.1 |
| C-H | C=CC(=O)[CH]CC(=O)Cc1ccccc1 + hydrogen atom ([H]) | 383.8 |
| C-H | C=CC(=O)C[CH]C(=O)Cc1ccccc1 + hydrogen atom ([H]) | 391.1 |
| C-H | C=CC(=O)CCC(=O)[CH]c1ccccc1 + hydrogen atom ([H]) | 352.7 |
| C-H | C=CC(=O)CCC(=O)Cc1[c]cccc1 + hydrogen atom ([H]) | 470.6 |
| C-H | C=CC(=O)CCC(=O)Cc1c[c]ccc1 + hydrogen atom ([H]) | 469.9 |
| C-H | C=CC(=O)CCC(=O)Cc1cc[c]cc1 + hydrogen atom ([H]) | 471.1 |

C=CC(=O)CCC=O:

| bond | radicals formed | bond dissociation enthalpy (kJ/mol) |
| --- | --- | --- |
| C-C | vinyl radical ([CH]=C) + O=[C]CCC=O | 403.1 |
| C-C | C=C[C]=O + [CH2]CC=O | 354.2 |
| C-C | [CH2]C(=O)C=C + [CH2]C=O | 329.6 |
| C-C | [CH2]CC(=O)C=C + formyl radical ([CH]=O) | 354.9 |
| C-H | [CH]=CC(=O)CCC=O + hydrogen atom ([H]) | 462.3 |
| C-H | C=[C]C(=O)CCC=O + hydrogen atom ([H]) | 452.6 |
| C-H | C=CC(=O)[CH]CC=O + hydrogen atom ([H]) | 388.9 |
| C-H | C=CC(=O)C[CH]C=O + hydrogen atom ([H]) | 383.9 |
| C-H | C=CC(=O)CC[C]=O + hydrogen atom ([H]) | 377.2 |

C=CCC(=O)CCC(=O)C=O:

| bond | radicals formed | bond dissociation enthalpy (kJ/mol) |
| --- | --- | --- |
| C-C | vinyl radical ([CH]=C) + [CH2]C(=O)CCC(=O)C=O | 395.7 |
| C-C | allyl radical ([CH2]C=C) + O=[C]CCC(=O)C=O | 295.2 |
| C-C | C=CC[C]=O + [CH2]CC(=O)C=O | 357.0 |
| C-C | [CH2]C(=O)CC=C + [CH2]C(=O)C=O | 330.1 |
| C-C | [CH2]CC(=O)CC=C + O=[C]C=O | 357.0 |
| C-C | C=CCC(=O)CC[C]=O + formyl radical ([CH]=O) | 307.8 |
| C-H | [CH]=CCC(=O)CCC(=O)C=O + hydrogen atom ([H]) | 466.7 |
| C-H | C=[C]CC(=O)CCC(=O)C=O + hydrogen atom ([H]) | 451.1 |
| C-H | C=C[CH]C(=O)CCC(=O)C=O + hydrogen atom ([H]) | 336.9 |
| C-H | C=CCC(=O)[CH]CC(=O)C=O + hydrogen atom ([H]) | 390.5 |
| C-H | C=CCC(=O)C[CH]C(=O)C=O + hydrogen atom ([H]) | 386.3 |
| C-H | C=CCC(=O)CCC(=O)[C]=O + hydrogen atom ([H]) | 371.5 |

C=CCC(=O)CCC(=O)COC:

| bond | radicals formed | bond dissociation enthalpy (kJ/mol) |
| --- | --- | --- |
| C-C | vinyl radical ([CH]=C) + [CH2]C(=O)CCC(=O)COC | 395.9 |
| C-C | allyl radical ([CH2]C=C) + COCC(=O)CC[C]=O | 292.7 |
| C-C | C=CC[C]=O + [CH2]CC(=O)COC | 357.6 |
| C-C | [CH2]C(=O)CC=C + [CH2]C(=O)COC | 333.1 |
| C-C | [CH2]CC(=O)CC=C + COC[C]=O | 359.2 |
| C-C | C=CCC(=O)CC[C]=O + [CH2]OC | 335.9 |
| C-O | [CH2]C(=O)CCC(=O)CC=C + methoxy radical (C[O]) | 327.1 |
| C-O | C=CCC(=O)CCC(=O)C[O] + methyl radical ([CH3]) | 346.3 |
| C-H | [CH]=CCC(=O)CCC(=O)COC + hydrogen atom ([H]) | 467.5 |
| C-H | C=[C]CC(=O)CCC(=O)COC + hydrogen atom ([H]) | 449.4 |
| C-H | C=C[CH]C(=O)CCC(=O)COC + hydrogen atom ([H]) | 339.9 |
| C-H | C=CCC(=O)[CH]CC(=O)COC + hydrogen atom ([H]) | 393.7 |
| C-H | C=CCC(=O)C[CH]C(=O)COC + hydrogen atom ([H]) | 387.9 |
| C-H | C=CCC(=O)CCC(=O)[CH]OC + hydrogen atom ([H]) | 354.5 |
| C-H | [CH2]OCC(=O)CCC(=O)CC=C + hydrogen atom ([H]) | 405.5 |

C=CCC(=O)CCC(=O)[Si](C)(C)C:

| bond | radicals formed | bond dissociation enthalpy (kJ/mol) |
| --- | --- | --- |
| C-C | vinyl radical ([CH]=C) + [CH2]C(=O)CCC(=O)[Si](C)(C)C | 394.3 |
| C-C | allyl radical ([CH2]C=C) + C[Si](C)(C)C(=O)CC[C]=O | 294.1 |
| C-C | C=CC[C]=O + [CH2]CC(=O)[Si](C)(C)C | 358.9 |
| C-C | [CH2]C(=O)CC=C + [CH2]C(=O)[Si](C)(C)C | 330.9 |
| C-C | [CH2]CC(=O)CC=C + C[Si](C)(C)[C]=O | 320.0 |
| C-Si | C=CCC(=O)CC[C]=O + C[Si](C)C | 324.6 |
| C-Si | C=CCC(=O)CCC(=O)[Si](C)C + methyl radical ([CH3]) | 375.1 |
| C-H | [CH]=CCC(=O)CCC(=O)[Si](C)(C)C + hydrogen atom ([H]) | 463.0 |
| C-H | C=[C]CC(=O)CCC(=O)[Si](C)(C)C + hydrogen atom ([H]) | 452.5 |
| C-H | C=C[CH]C(=O)CCC(=O)[Si](C)(C)C + hydrogen atom ([H]) | 337.5 |
| C-H | C=CCC(=O)[CH]CC(=O)[Si](C)(C)C + hydrogen atom ([H]) | 385.1 |
| C-H | C=CCC(=O)C[CH]C(=O)[Si](C)(C)C + hydrogen atom ([H]) | 385.3 |
| C-H | [CH2][Si](C)(C)C(=O)CCC(=O)CC=C + hydrogen atom ([H]) | 425.1 |

C=CCC(=O)CCC(=O)c1ccco1:

| bond | radicals formed | bond dissociation enthalpy (kJ/mol) |
| --- | --- | --- |
| C-C | vinyl radical ([CH]=C) + [CH2]C(=O)CCC(=O)c1ccco1 | 396.1 |
| C-C | allyl radical ([CH2]C=C) + O=[C]CCC(=O)c1ccco1 | 293.0 |
| C-C | C=CC[C]=O + [CH2]CC(=O)c1ccco1 | 357.0 |
| C-C | [CH2]C(=O)CC=C + [CH2]C(=O)c1ccco1 | 334.3 |
| C-C | [CH2]CC(=O)CC=C + O=[C]c1ccco1 | 366.9 |
| C-C | C=CCC(=O)CC[C]=O + [c]1ccco1 | 451.1 |
| C-H | [CH]=CCC(=O)CCC(=O)c1ccco1 + hydrogen atom ([H]) | 465.0 |
| C-H | C=[C]CC(=O)CCC(=O)c1ccco1 + hydrogen atom ([H]) | 449.6 |
| C-H | C=C[CH]C(=O)CCC(=O)c1ccco1 + hydrogen atom ([H]) | 340.5 |
| C-H | C=CCC(=O)[CH]CC(=O)c1ccco1 + hydrogen atom ([H]) | 391.5 |
| C-H | C=CCC(=O)C[CH]C(=O)c1ccco1 + hydrogen atom ([H]) | 390.1 |
| C-H | C=CCC(=O)CCC(=O)c1[c]cco1 + hydrogen atom ([H]) | 504.5 |
| C-H | C=CCC(=O)CCC(=O)c1c[c]co1 + hydrogen atom ([H]) | 502.7 |
| C-H | C=CCC(=O)CCC(=O)c1cc[c]o1 + hydrogen atom ([H]) | 498.9 |